## Conformers (computed, gas phase, atoms numbered as in the SMILES, hydrogens last, ±0.1 kcal/mol)

### O=CC[C@@H](O)[C@@H](O)C1CC1

conformer,shape,relative energy (kcal/mol)
1,O1-C2-C3-C4 -6°; C2-C3-C4-O5 58°; C3-C4-O5-H15 -60°; C3-C4-C6-O7 -63°; C4-C6-O7-H17 -52°; hydrogen bond O5-H···O1 2.06 Å,0.00
2,O1-C2-C3-C4 -6°; C2-C3-C4-O5 62°; C3-C4-O5-H15 -67°; C3-C4-C6-O7 178°; C4-C6-O7-H17 47°; hydrogen bond O5-H···O1 2.15 Å; hydrogen bond O7-H···O5 2.22 Å,1.08
3,O1-C2-C3-C4 -21°; C2-C3-C4-O5 -61°; C3-C4-O5-H15 105°; C3-C4-C6-O7 -82°; C4-C6-O7-H17 53°; hydrogen bond O5-H···O7 2.11 Å; hydrogen bond O7-H···O1 1.81 Å,1.56
4,O1-C2-C3-C4 12°; C2-C3-C4-O5 -59°; C3-C4-O5-H15 57°; C3-C4-C6-O7 51°; C4-C6-O7-H17 163°; hydrogen bond O5-H···O1 2.09 Å,2.14
5,O1-C2-C3-C4 28°; C2-C3-C4-O5 -50°; C3-C4-O5-H15 42°; C3-C4-C6-O7 -179°; C4-C6-O7-H17 42°; hydrogen bond O5-H···O1 1.93 Å; hydrogen bond O7-H···O5 2.17 Å,2.59

### O=CC[C@@H](O)[C@@H](O)[C@@H]1CO1

conformer,shape,relative energy (kcal/mol)
1,O1-C2-C3-C4 -6°; C2-C3-C4-O5 61°; C3-C4-O5-H15 -63°; C3-C4-C6-O7 57°; C4-C6-O7-H17 160°; hydrogen bond O5-H···O1 2.12 Å; hydrogen bond O7-H···O10 2.13 Å,0.00
2,O1-C2-C3-C4 -7°; C2-C3-C4-O5 62°; C3-C4-O5-H15 -66°; C3-C4-C6-O7 -179°; C4-C6-O7-H17 41°; hydrogen bond O5-H···O1 2.12 Å; hydrogen bond O7-H···O5 2.16 Å,0.73
3,O1-C2-C3-C4 24°; C2-C3-C4-O5 -49°; C3-C4-O5-H15 41°; C3-C4-C6-O7 -175°; C4-C6-O7-H17 36°; hydrogen bond O5-H···O1 1.90 Å; hydrogen bond O7-H···O5 2.11 Å,1.60
4,O1-C2-C3-C4 -78°; C2-C3-C4-O5 -68°; C3-C4-O5-H15 170°; C3-C4-C6-O7 46°; C4-C6-O7-H17 -78°; hydrogen bond O5-H···O10 2.03 Å; hydrogen bond O7-H···O1 2.07 Å,1.95
5,O1-C2-C3-C4 2°; C2-C3-C4-O5 174°; C3-C4-O5-H15 171°; C3-C4-C6-O7 -170°; C4-C6-O7-H17 161°; hydrogen bond O5-H···O7 2.14 Å; hydrogen bond O7-H···O10 2.13 Å,2.61

### O=CC[C@@H](O)[C@H](O)[C@@H]1CO1

conformer,shape,relative energy (kcal/mol)
1,O1-C2-C3-C4 -5°; C2-C3-C4-O5 61°; C3-C4-O5-H15 -64°; C3-C4-C6-O7 64°; C4-C6-O7-H17 -91°; hydrogen bond O5-H···O1 2.12 Å; hydrogen bond O7-H···O10 2.10 Å,0.00
2,O1-C2-C3-C4 0°; C2-C3-C4-O5 168°; C3-C4-O5-H15 177°; C3-C4-C6-O7 -68°; C4-C6-O7-H17 -37°; hydrogen bond O5-H···O10 2.05 Å; hydrogen bond O7-H···O5 2.15 Å,0.24
3,O1-C2-C3-C4 0°; C2-C3-C4-O5 164°; C3-C4-O5-H15 78°; C3-C4-C6-O7 -69°; C4-C6-O7-H17 -171°; hydrogen bond O5-H···O7 2.18 Å,1.54
4,O1-C2-C3-C4 -7°; C2-C3-C4-O5 58°; C3-C4-O5-H15 -59°; C3-C4-C6-O7 -63°; C4-C6-O7-H17 -51°; hydrogen bond O5-H···O1 2.06 Å,1.86
5,O1-C2-C3-C4 -111°; C2-C3-C4-O5 -61°; C3-C4-O5-H15 170°; C3-C4-C6-O7 -177°; C4-C6-O7-H17 -180°; hydrogen bond O5-H···O7 2.20 Å,1.88

### O=CC[C@@H](O)[C@H](O)[C@H]1CO1

conformer,shape,relative energy (kcal/mol)
1,O1-C2-C3-C4 -5°; C2-C3-C4-O5 60°; C3-C4-O5-H15 -66°; C3-C4-C6-O7 -176°; C4-C6-O7-H17 41°; hydrogen bond O5-H···O1 2.12 Å; hydrogen bond O7-H···O5 2.13 Å,0.00
2,O1-C2-C3-C4 18°; C2-C3-C4-O5 -59°; C3-C4-O5-H15 52°; C3-C4-C6-O7 -180°; C4-C6-O7-H17 40°; hydrogen bond O5-H···O1 2.03 Å; hydrogen bond O7-H···O5 2.19 Å,0.54
3,O1-C2-C3-C4 -1°; C2-C3-C4-O5 166°; C3-C4-O5-H15 -172°; C3-C4-C6-O7 -67°; C4-C6-O7-H17 -41°; hydrogen bond O5-H···O10 2.03 Å; hydrogen bond O7-H···O5 2.17 Å,0.55
4,O1-C2-C3-C4 -8°; C2-C3-C4-O5 58°; C3-C4-O5-H15 -60°; C3-C4-C6-O7 -67°; C4-C6-O7-H17 -45°; hydrogen bond O5-H···O1 2.05 Å; hydrogen bond O7-H···O5 2.17 Å,0.55
5,O1-C2-C3-C4 -1°; C2-C3-C4-O5 163°; C3-C4-O5-H15 78°; C3-C4-C6-O7 -71°; C4-C6-O7-H17 -160°; hydrogen bond O5-H···O7 2.18 Å; hydrogen bond O7-H···O10 2.15 Å,1.20

### O=CC[C@@H](O)[C@@H](O)CF

conformer,shape,relative energy (kcal/mol)
1,O1-C2-C3-C4 -6°; C2-C3-C4-O5 61°; C3-C4-O5-H14 -64°; C3-C4-C6-O7 56°; C4-C6-O7-H16 80°; hydrogen bond O5-H···O1 2.12 Å,0.00
2,O1-C2-C3-C4 12°; C2-C3-C4-O5 -58°; C3-C4-O5-H14 55°; C3-C4-C6-O7 51°; C4-C6-O7-H16 169°; hydrogen bond O5-H···O1 2.07 Å,0.55
3,O1-C2-C3-C4 -15°; C2-C3-C4-O5 -65°; C3-C4-O5-H14 101°; C3-C4-C6-O7 -82°; C4-C6-O7-H16 57°; hydrogen bond O5-H···O7 2.11 Å; hydrogen bond O7-H···O1 1.81 Å,1.72
4,O1-C2-C3-C4 -78°; C2-C3-C4-O5 -68°; C3-C4-O5-H14 177°; C3-C4-C6-O7 43°; C4-C6-O7-H16 -79°; hydrogen bond O7-H···O1 2.04 Å,1.75
5,O1-C2-C3-C4 128°; C2-C3-C4-O5 68°; C3-C4-O5-H14 175°; C3-C4-C6-O7 -178°; C4-C6-O7-H16 169°,2.79

18
O=CC[C@@H](O)[C@@H](O)CF conformer 1, 0.00 kcal/mol
O -1.093 -1.588 2.424
C -0.012 -1.875 1.961
C 0.649 -1.124 0.844
C -0.238 -0.042 0.255
O -0.577 0.929 1.229
C 0.476 0.701 -0.868
O 0.916 -0.200 -1.867
C -0.391 1.778 -1.473
F -1.447 1.157 -2.143
H 0.550 -2.732 2.368
H 1.570 -0.685 1.242
H 0.956 -1.838 0.076
H -1.145 -0.503 -0.152
H -1.094 0.468 1.897
H 1.367 1.177 -0.452
H 0.155 -0.396 -2.422
H 0.167 2.349 -2.212
H -0.808 2.426 -0.708

18
O=CC[C@@H](O)[C@@H](O)CF conformer 2, 0.55 kcal/mol
O -0.650 0.998 2.285
C -0.116 -0.086 2.378
C -0.095 -1.115 1.287
C -0.541 -0.598 -0.074
O -1.852 -0.067 -0.040
C 0.434 0.424 -0.649
O 1.730 -0.148 -0.597
C 0.067 0.759 -2.073
F 1.022 1.647 -2.566
H 0.378 -0.374 3.321
H 0.909 -1.539 1.227
H -0.760 -1.923 1.606
H -0.577 -1.446 -0.760
H -1.849 0.610 0.646
H 0.396 1.339 -0.050
H 2.313 0.419 -1.109
H -0.909 1.233 -2.135
H 0.100 -0.134 -2.698

18
O=CC[C@@H](O)[C@@H](O)CF conformer 3, 1.72 kcal/mol
O 0.430 0.620 -2.152
C -0.436 1.258 -1.599
C -1.082 0.935 -0.285
C -0.898 -0.465 0.302
O -1.519 -1.422 -0.532
C 0.527 -0.938 0.626
O 1.190 -1.424 -0.518
C 1.363 0.064 1.386
F 1.632 1.180 0.603
H -0.807 2.182 -2.073
H -2.155 1.094 -0.421
H -0.750 1.707 0.416
H -1.448 -0.466 1.247
H -0.810 -1.829 -1.044
H 0.413 -1.803 1.285
H 1.184 -0.713 -1.179
H 2.319 -0.382 1.652
H 0.847 0.403 2.286

18
O=CC[C@@H](O)[C@@H](O)CF conformer 4, 1.75 kcal/mol
O 2.418 -0.903 0.503
C 1.943 -1.048 -0.605
C 1.130 0.023 -1.280
C -0.295 0.069 -0.737
O -0.918 -1.137 -1.147
C -0.341 0.209 0.792
O 0.589 1.152 1.281
C -1.684 0.725 1.263
F -2.708 -0.053 0.716
H 2.090 -1.996 -1.142
H 1.075 -0.165 -2.351
H 1.609 0.984 -1.103
H -0.796 0.934 -1.187
H -1.806 -1.145 -0.778
H -0.161 -0.782 1.218
H 1.448 0.709 1.285
H -1.829 1.750 0.926
H -1.764 0.674 2.345

### O=CC[C@@H](O)[C@H](O)Cl

conformer,shape,relative energy (kcal/mol)
1,O1-C2-C3-C4 -6°; C2-C3-C4-O5 59°; C3-C4-O5-H13 -64°; C3-C4-C6-O7 -72°; C4-C6-O7-H15 -46°; hydrogen bond O5-H···O1 2.09 Å; hydrogen bond O7-H···O5 2.12 Å,0.00
2,O1-C2-C3-C4 19°; C2-C3-C4-O5 170°; C3-C4-O5-H13 72°; C3-C4-C6-O7 72°; C4-C6-O7-H15 -36°; hydrogen bond O7-H···O1 1.75 Å,0.04
3,O1-C2-C3-C4 -6°; C2-C3-C4-O5 62°; C3-C4-O5-H13 -64°; C3-C4-C6-O7 63°; C4-C6-O7-H15 178°; hydrogen bond O5-H···O1 2.13 Å,0.98
4,O1-C2-C3-C4 -7°; C2-C3-C4-O5 60°; C3-C4-O5-H13 -64°; C3-C4-C6-O7 -173°; C4-C6-O7-H15 33°; hydrogen bond O5-H···O1 2.08 Å; hydrogen bond O7-H···O5 2.08 Å,1.44
5,O1-C2-C3-C4 7°; C2-C3-C4-O5 178°; C3-C4-O5-H13 -172°; C3-C4-C6-O7 84°; C4-C6-O7-H15 -46°; hydrogen bond O7-H···O1 1.79 Å,1.88

15
O=CC[C@@H](O)[C@H](O)Cl conformer 1, 0.00 kcal/mol
O 2.251 -0.634 -1.277
C 2.079 0.372 -0.626
C 0.773 0.743 0.014
C -0.358 -0.202 -0.364
O -0.066 -1.528 0.021
C -1.626 0.176 0.389
O -1.535 -0.143 1.724
Cl -3.037 -0.642 -0.391
H 2.913 1.076 -0.468
H 0.539 1.773 -0.273
H 0.917 0.749 1.099
H -0.548 -0.142 -1.438
H 0.707 -1.799 -0.485
H -1.836 1.238 0.308
H -1.174 -1.038 1.766

15
O=CC[C@@H](O)[C@H](O)Cl conformer 2, 0.04 kcal/mol
O 1.500 1.328 -1.197
C 1.457 1.327 0.015
C 0.584 0.455 0.858
C -0.020 -0.809 0.246
O -0.603 -1.575 1.280
C -1.039 -0.623 -0.879
O -0.547 -0.203 -2.073
Cl -2.359 0.499 -0.239
H 2.093 2.030 0.575
H -0.215 1.098 1.243
H 1.165 0.148 1.730
H 0.776 -1.428 -0.173
H -1.403 -1.116 1.558
H -1.569 -1.558 -1.025
H 0.180 0.427 -1.919

15
O=CC[C@@H](O)[C@H](O)Cl conformer 3, 0.98 kcal/mol
O -1.107 2.276 1.074
C -1.281 1.133 1.436
C -0.595 -0.052 0.828
C 0.224 0.325 -0.392
O 1.263 1.223 -0.081
C 0.859 -0.873 -1.069
O -0.164 -1.691 -1.521
Cl 1.946 -1.771 0.056
H -1.973 0.918 2.267
H 0.047 -0.496 1.594
H -1.348 -0.803 0.577
H -0.444 0.757 -1.146
H 0.833 2.029 0.223
H 1.518 -0.534 -1.866
H 0.221 -2.441 -1.979

15
O=CC[C@@H](O)[C@H](O)Cl conformer 4, 1.44 kcal/mol
O -2.454 0.963 -0.227
C -1.743 0.726 -1.177
C -0.349 0.181 -1.064
C 0.128 0.110 0.374
O -0.709 -0.727 1.157
C 1.511 -0.509 0.505
O 1.851 -0.699 1.837
Cl 2.716 0.579 -0.230
H -2.112 0.904 -2.200
H -0.346 -0.815 -1.519
H 0.315 0.803 -1.668
H 0.168 1.115 0.804
H -1.573 -0.299 1.176
H 1.575 -1.441 -0.060
H 1.021 -0.892 2.292